# Reaction enthalpies from bond strengths, computed (isolated molecules, 298.15 K, bond dissociation enthalpies in kJ/mol, machine-learned potential, ±3 kJ/mol)

COC(=O)c1cccc(S(=O)(=O)NCN(C)C)c1 + hydrogen ([H][H]) → trimethylamine (CN(C)C) + COC(=O)c1cccc(S(N)(=O)=O)c1; broken C-N in COC(=O)c1cccc(S(=O)(=O)NCN(C)C)c1 352, H-H in hydrogen ([H][H]) 435; formed C-H in trimethylamine (CN(C)C) 387, N-H in COC(=O)c1cccc(S(N)(=O)=O)c1 444; ΔH 787 - 831 = -44 kJ/mol

COC(=O)c1cccc(S(=O)(=O)NCO)c1 + hydrogen chloride (Cl) → COC(=O)c1cccc(S(=O)(=O)NCCl)c1 + water (O); broken C-O in COC(=O)c1cccc(S(=O)(=O)NCO)c1 398, Cl-H in hydrogen chloride (Cl) 431; formed C-Cl in COC(=O)c1cccc(S(=O)(=O)NCCl)c1 336, O-H in water (O) 496; ΔH 829 - 832 = -3 kJ/mol